Reaction thermochemistry, computed (gas phase, 298.15 K, ±0.02 eV)

| reaction | reaction enthalpy (eV) | Gibbs energy of reaction (eV) | log10 K |
| --- | --- | --- | --- |
| NC(=O)CC(=O)NO + ClCl -> NC(=O)C(Cl)C(=O)NO + Cl | -1.044 | -0.979 | 16.5 |
| NC(=O)CC(=O)NO + O -> N + O=C(O)CC(=O)NO | 0.103 | 0.111 | -1.9 |
| NC(=O)CC(=O)NO + C -> CC(=O)NO + CC(N)=O | 0.155 | 0.001 | -0.0 |
| NC(=O)CC(=O)NO + O -> NC(=O)CC(=O)O + NO | 0.173 | 0.115 | -1.9 |